## Electron affinities of radicals, computed (gas phase, 298.15 K, ±0.03 eV)

{"radical": "COC(=O)c1ccc(C(CC[O])c2nnco2)cc1", "anion": "COC(=O)c1ccc(C(CC[O-])c2nnco2)cc1", "electron_affinity_ev": 2.540}